**Computed conformers of C1C[C@H]2C[C@H]3CNCC[C@@H]3O[C@H]2C1 (isolated molecules, atoms numbered as in the SMILES, hydrogens last, ±0.4 kJ/mol)**

{"conformer": "1", "shape": "C2 on C3 equatorial; C6 on C5 equatorial; C9 on C10 equatorial; C13 on C12 axial; C4 on C5 equatorial; O11 on C10 equatorial", "energy_above_the_lowest_kj_per_mol": 0.0}
{"conformer": "2", "shape": "differs in other angles", "energy_above_the_lowest_kj_per_mol": 27.5}